Computed reaction enthalpies from bond strengths (isolated molecules, 298.15 K, bond dissociation enthalpies in kcal/mol, machine-learned potential, ±0.6 kcal/mol):

CC(C)CC(=O)NCc1ccccc1 + chloromethane, CCl → ethane, CC + CC(Cl)CC(=O)NCc1ccccc1: ΔH -3.1 kcal/mol
  broken: C-C in CC(C)CC(=O)NCc1ccccc1 88.5, C-Cl in chloromethane, CCl 83.6
  formed: C-C in ethane, CC 90.0, C-Cl in CC(Cl)CC(=O)NCc1ccccc1 85.2